Acidities, calculated (isolated molecules, 298.15 K, from a machine-learned potential, ±2 kJ/mol)

C=CCOC(=O)NC:

ion formed: atom | deprotonation enthalpy (kJ/mol)
C=CCOC(=O)[N-]C: N | 1502.5

O=P(O)(O)OC=COc1ccccc1:

O=P([O-])(O)OC=COc1ccccc1: O | 1352.5

Oc1csc(Br)n1:

[O-]c1csc(Br)n1: O | 1421.6

O=CCNC(=O)OCBr:

O=CC[N-]C(=O)OCBr: N | 1441.3
O=C[CH-]NC(=O)OCBr: C | 1455.3